Geometry, computed (gas phase, Å, at the energy minimum)

**N#C[C@@H]1[C@@H](NN)C[C@@H]2NCC[C@]21Oc1cccnc1, C13H17N5O**

Rotational constants (GHz): 0.674, 0.276, 0.231

36
N#C[C@@H]1[C@@H](NN)C[C@@H]2NCC[C@]21Oc1cccnc1 C13H17N5O
H -0.7558 2.8942 1.6484
H 1.3253 2.0122 -0.8524
H 1.2028 -2.7983 -4.8591
C -0.6936 -0.4079 1.5231
H -2.4556 0.7128 0.8843
C -1.5926 0.8722 1.5424
H -3.6747 2.0360 2.2331
N 1.7286 1.8512 0.0632
N -3.0556 2.0737 3.0393
N 1.1067 -0.9297 -4.0080
C 0.3893 -0.0442 0.5083
C -0.7137 2.0292 0.9906
O -0.2235 0.0445 -0.7939
C 0.7436 -0.2316 -2.9331
C -0.0663 -2.1716 -1.7854
H 2.9718 0.5370 -1.0392
H 1.0638 1.3513 1.9523
C 1.7988 -0.5923 0.4629
H -1.0472 2.3227 -0.0027
H -0.5395 -2.6444 -0.9372
C 0.8972 -2.2481 -3.9793
N -2.0481 -2.5945 1.0614
C 0.1621 -0.8017 -1.8041
H -2.3750 0.2563 3.3130
H 0.9068 0.8395 -2.9617
C 2.6131 0.6586 -0.0192
H 1.9290 -1.4533 -0.1872
C 0.3187 -2.9051 -2.9001
H 2.0980 -0.8808 1.4700
H -2.6348 2.9917 3.0579
H -0.2257 -0.4990 2.5064
H 0.1611 -3.9732 -2.9347
N -2.0104 1.1141 2.9174
H 3.4779 0.8065 0.6246
C -1.4461 -1.6278 1.2654
C 0.6637 1.3997 0.9332

**N#C[C@@H]1[C@@H](NN)C[C@H]2NCC[C@@]12Oc1cccnc1, C13H17N5O**

Rotational constants (GHz): 0.639, 0.281, 0.264

36
N#C[C@@H]1[C@@H](NN)C[C@H]2NCC[C@@]12Oc1cccnc1 C13H17N5O
C -0.1615 -1.4479 -1.4615
H 4.4094 -0.0238 0.3608
H 1.3851 -1.2210 -2.9663
O -1.4708 0.2949 -0.5089
N 3.5053 -0.1797 0.7953
H 3.3082 -1.8620 -0.3142
H -0.2415 1.1755 1.8014
H 0.8931 -3.0232 0.5017
C -0.2368 -0.3956 -0.3233
C 0.7167 1.5311 -1.5401
H -1.1892 -1.0732 1.4804
C 1.3130 -1.4775 -1.9114
C -1.1480 1.6752 1.4951
C 2.0814 -0.4512 -1.0706
H -3.5405 1.6950 -0.8822
N 2.7252 -1.1185 0.0556
C -3.0032 1.9753 0.0122
C -1.8349 1.2927 0.3443
C -3.4285 2.9998 0.8359
C -2.6761 3.3121 1.9657
C -0.1473 -2.7010 0.4799
H -0.7300 -3.3924 1.0842
H -2.9810 4.1098 2.6296
H -4.3262 3.5556 0.6076
H 1.3592 0.9968 0.3685
H -0.8083 -1.1454 -2.2817
H -1.6297 -2.7146 -0.9109
C -0.2439 -1.2443 0.9665
C 1.0005 0.5065 -0.5337
N -1.5603 2.6671 2.2926
H 0.5710 -0.9859 1.6388
N -0.6167 -2.7174 -0.9092
H 1.7246 -2.4797 -1.7884
N 0.5136 2.3185 -2.3624
H 2.8082 0.1089 -1.6690
H 3.6598 -0.5604 1.7176

**N#C[C@@H]1[C@@H](O)[C@H](CCO)CCN1/C=N\c1sncc1C=O, C13H16N4O3S**

Rotational constants (GHz): 0.419, 0.199, 0.172

37
N#C[C@@H]1[C@@H](O)[C@H](CCO)CCN1/C=N\c1sncc1C=O C13H16N4O3S
C 0.7685 -1.3110 0.0862
H 1.2213 -0.4033 0.4995
C -0.9818 3.9500 1.7396
C 0.8418 2.7809 0.4510
N -1.5589 2.6207 -1.5950
C -1.5677 3.0673 -0.3195
O 1.2617 2.0749 -0.4561
H -0.9688 0.8447 0.5845
H -0.3552 4.2018 2.5861
H -0.8521 -1.3293 1.5075
H 1.2330 -2.2174 -1.8350
H 1.9411 0.4571 -1.3394
H 0.2401 -3.4964 2.8431
O 0.5611 -2.5968 2.9273
H -0.9413 1.4625 -3.1229
H 1.0032 -3.4354 0.3822
C -0.5218 3.2291 0.6009
S -2.9608 3.8213 0.3477
C -1.1275 1.4986 -2.0538
H 1.5278 3.1161 1.2463
H -2.4143 0.0253 -0.0010
C -1.3239 0.0400 -0.0546
O 2.0678 -0.3983 -1.7739
H 2.5055 -2.5493 0.1775
C 1.5222 -2.5103 0.6552
C -1.2198 -1.8562 -2.4508
C 0.9863 -1.2303 -1.4391
H 0.0465 -0.3584 -3.1375
C -0.2839 -0.7492 -2.1766
C 1.7505 -2.4761 2.1568
N -2.2393 4.3143 1.7601
N -0.9190 0.3235 -1.4359
N -1.9389 -2.7350 -2.6695
H 2.1855 -1.5181 2.4413
H 2.4634 -3.2557 2.4365
C -0.7184 -1.2708 0.4304
H -1.2340 -2.1311 0.0011

**N#C[C@@H]1[C@H](O)[C@H]1C#Cn1ncnn1, C7H5N5O**

Rotational constants (GHz): 2.646, 0.290, 0.267

18
N#C[C@@H]1[C@H](O)[C@H]1C#Cn1ncnn1 C7H5N5O
C -1.2862 0.0558 0.6731
N 3.1445 -1.6107 -0.4432
N 4.6568 0.0023 -0.1383
N -3.8350 2.5325 1.1559
H -1.6527 -0.1283 1.6729
C -1.9844 1.1951 -0.0721
C 1.2860 -0.2978 0.2203
N 2.6089 -0.4649 -0.0115
H -1.3812 1.7590 -0.7670
C 4.4189 -1.2817 -0.5094
N 3.5078 0.5150 0.1759
C -2.9956 1.9427 0.6211
C -2.2720 -0.2505 -0.4090
H -4.1863 -0.4410 -0.4623
C 0.1150 -0.1392 0.4413
O -3.4522 -0.8182 0.0297
H -1.8791 -0.6073 -1.3525
H 5.1867 -1.9627 -0.8249